## Computed proton affinities of C=C(O)CC (isolated molecules, 298.15 K, ±0.4 kcal/mol)

| ion formed | atom | proton affinity (kcal/mol) |
| --- | --- | --- |
| C=C([OH2+])CC | O | 178.5 |